Computed proton affinity by substituent (gas phase, 298.15 K, machine-learned potential, ±0.5 kcal/mol):

substituent: molecule; product; proton affinity (kcal/mol)
nitro: O=C1CC([N+](=O)[O-])CCN1; O=[N+]([O-])C1CCNC(=[OH+])C1; 210.6
acetoxy: CC(=O)OC1CCNC(=O)C1; CC(=O)OC1CCNC(=[OH+])C1; 217.0
H: O=C1CCCCN1; [OH+]=C1CCCCN1; 217.9
ethyl: CCC1CCNC(=O)C1; CCC1CCNC(=[OH+])C1; 219.5
isopropyl: CC(C)C1CCNC(=O)C1; CC(C)C1CCNC(=[OH+])C1; 220.1
methoxycarbonyl: COC(=O)C1CCNC(=O)C1; COC(=O)C1CCNC(=[OH+])C1; 220.2
acetyl: CC(=O)C1CCNC(=O)C1; CC(=O)C1CCNC(=[OH+])C1; 220.3
acetamido: CC(=O)NC1CCNC(=O)C1; CC(=O)NC1CCNC(=[OH+])C1; 222.7